# Computed vibrations (isolated molecules, harmonic)

## O=C(O)C[C@H](NOC(F)(F)F)C(=O)O, C5H6F3NO5

Harmonic vibrations (cm^-1): 35, 43, 56, 68, 93, 125, 144, 180, 235, 265, 356, 390, 427, 443, 493, 529, 562, 599, 606, 626, 651, 675, 694, 707, 763, 868, 885, 902, 941, 984, 1064, 1116, 1161, 1185, 1208, 1231, 1241, 1266, 1281, 1307, 1345, 1385, 1399, 1442, 1461, 1513, 1796, 1846, 3053, 3091, 3136, 3472, 3694, 3766
Zero-point energy: 84.1 kcal/mol
Entropy at 298.15 K (vibrations below 60 cm^-1 counted as 60): 487.4 J/(mol K)
Rotational constants (GHz): 0.821, 0.506, 0.364

## O=C(O)C[C@H](Nc1cccs1)C(=O)O, C8H9NO4S

Harmonic vibrations (cm^-1): 36, 39, 61, 70, 108, 117, 155, 209, 268, 279, 364, 403, 442, 506, 520, 557, 573, 594, 612, 650, 671, 690, 707, 735, 751, 794, 832, 852, 863, 882, 904, 919, 989, 1053, 1068, 1099, 1131, 1174, 1203, 1204, 1238, 1265, 1280, 1331, 1363, 1402, 1404, 1438, 1457, 1490, 1508, 1595, 1799, 1844, 3060, 3074, 3122, 3216, 3228, 3258, 3559, 3599, 3769
Zero-point energy: 107.8 kcal/mol
Entropy at 298.15 K (vibrations below 60 cm^-1 counted as 60): 483.3 J/(mol K)
Rotational constants (GHz): 0.695, 0.595, 0.385

## O=C(O)CN[C@H](O)C(=O)O, C4H7NO5

Harmonic vibrations (cm^-1): 41, 58, 74, 134, 177, 227, 300, 359, 439, 464, 522, 530, 576, 599, 659, 668, 741, 783, 801, 883, 955, 1025, 1065, 1142, 1179, 1193, 1225, 1251, 1281, 1323, 1365, 1397, 1416, 1464, 1505, 1526, 1823, 1844, 3028, 3034, 3089, 3547, 3630, 3730, 3770
Zero-point energy: 81.3 kcal/mol
Entropy at 298.15 K (vibrations below 60 cm^-1 counted as 60): 416.4 J/(mol K)
Rotational constants (GHz): 2.607, 0.681, 0.642

## O=C(O)N[C@H](Br)C(=O)O, C3H4BrNO4

Harmonic vibrations (cm^-1): 53, 72, 79, 138, 152, 281, 310, 372, 512, 524, 560, 582, 625, 647, 681, 787, 791, 938, 1037, 1148, 1179, 1189, 1269, 1296, 1370, 1442, 1566, 1818, 1826, 3176, 3620, 3771, 3813
Zero-point energy: 53.8 kcal/mol
Entropy at 298.15 K (vibrations below 60 cm^-1 counted as 60): 411.7 J/(mol K)
Rotational constants (GHz): 1.398, 0.836, 0.609